Calculated conformers of C=C(/C=C\[N+](=O)[O-])[S@](C)=O (isolated molecules, atoms numbered as in the SMILES, hydrogens last, ±0.004 eV):

conformer: shape, energy above the lowest (eV)
1: C1-C2-C3-C4 -62°; C3-C4-N5-O6 -38°; C1-C2-S8-C9 113°, 0.000
2: C1-C2-C3-C4 60°; C3-C4-N5-O6 35°; C1-C2-S8-C9 -115°, 0.004
3: C1-C2-C3-C4 167°; C3-C4-N5-O6 -174°; C1-C2-S8-C9 113°, 0.017
4: C1-C2-C3-C4 124°; C3-C4-N5-O6 -19°; C1-C2-S8-C9 110°, 0.042